## Electron affinities of radicals, computed (gas phase, 298.15 K, ±2 kJ/mol)

| radical | anion | electron affinity (kJ/mol) |
| --- | --- | --- |
| C[CH]C(=O)NC | C[CH-]C(=O)NC | 120 |
| CCC(=O)N[CH]C(N)=O | CCC(=O)N[CH-]C(N)=O | 143 |
| C[CH]C(=O)NCC(C)=O | C[CH-]C(=O)NCC(C)=O | 149 |
| CCC(=O)N[CH]C(=O)O | CCC(=O)N[CH-]C(=O)O | 168 |
| CCC(=O)N[CH]C(C)=O | CCC(=O)N[CH-]C(C)=O | 173 |
| C[CH]C(=O)NCC(N)=O | C[CH-]C(=O)NCC(N)=O | 178 |
| CC(C)CNC(=O)[CH]S | CC(C)CNC(=O)[CH-]S | 178 |
| [CH2]C(=O)CNC(=O)CC | [CH2-]C(=O)CNC(=O)CC | 226 |
| CCC(=O)[N]C | CCC(=O)[N-]C | 247 |
| CC(C)CNC(=O)C[S] | CC(C)CNC(=O)C[S-] | 256 |
| CCC(=O)[N]CC(C)=O | CCC(=O)[N-]CC(C)=O | 293 |
| CC(C)C[N]C(=O)CS | CC(C)C[N-]C(=O)CS | 296 |
| CCC(=O)[N]CC(N)=O | CCC(=O)[N-]CC(N)=O | 313 |
| CCC(=O)NCC([NH])=O | CCC(=O)NCC([NH-])=O | 326 |
| CCC(=O)[N]CC(=O)O | CCC(=O)[N-]CC(=O)O | 349 |
| CCC(=O)NCC([O])=O | CCC(=O)NCC(=O)[O-] | 389 |